## Tautomeric equilibria (computed, gas phase, 298.15 K, machine-learned potential, ±1.7 kJ/mol)

tautomer A: tautomer B; ΔH (A to B) (kJ/mol); ΔG (A to B) (kJ/mol); B at equilibrium (%)
CC(=O)OC=CN=[N+]=[N-]: C=C(O)OC=CN=[N+]=[N-]; 111.0; 113.3; <1
C=NC(=O)CCC(C)=O: C=NC(O)=CCC(=C)O; 105.3; 111.2; <1
C=NC(=O)CCC(C)=O: C=NC(=O)CC=C(C)O; 42.8; 46.6; <1
C=NC(=O)CCC(C)=O: C=NC(O)=CCC(C)=O; 49.5; 54.5; <1
C=NC(=O)CCC(C)=O: C=NC(=O)CCC(=C)O; 52.9; 56.5; <1
FC(F)(F)OC=CS: FC(F)(F)OCC=S; 16.2; 15.0; <1
Cc1ccnnc1S: CC1C=CN=NC1=S; 148.4; 147.8; <1
Cc1ccnnc1S: Cc1ccn[nH]c1=S; -24.4; -22.6; >99